# Calculated proton affinities of C#CCC1CO1 (isolated molecules, 298.15 K, machine-learned potential, ±0.4 kcal/mol)

{"ion_formed": "C#CCC1C[OH+]1", "atom": "O", "proton_affinity_kcal_per_mol": 193.9}